Reaction thermochemistry (calculated, gas phase, 298.15 K, machine-learned potential, ±0.5 kcal/mol)

reaction                                                                     reaction enthalpy (kcal/mol)
O=[N+]([O-])c1nn[nH]n1 + 3 [H][H] = Nc1nn[nH]n1 + 2 O                        -125.5
O=[N+]([O-])c1nncs1 + 3 [H][H] = Nc1nncs1 + 2 O                              -122.7
O=[N+]([O-])c1nncs1 + ClCl = O=[N+]([O-])c1nnc(Cl)s1 + Cl                    -24.9
O=[N+]([O-])c1nncs1 + O[N+](=O)[O-] = O=[N+]([O-])c1nnc([N+](=O)[O-])s1 + O  -17.5
O=[N+]([O-])c1nnn[nH]1 + 3 [H][H] = Nc1nnn[nH]1 + 2 O                        -124.5
O=[N+]([O-])c1nnsn1 + 3 [H][H] = Nc1nnsn1 + 2 O                              -128.9